Computed positions (Å) and forces (eV/Å, ±0.009), distorted molecules. Atoms in the order of the SMILES, hydrogens last

## C/C(=C\[Si](C)(C)C)CO

Energy above the relaxed shape: 0.357 eV

{"atoms": ["C", "C", "C", "Si", "C", "C", "C", "C", "O", "H", "H", "H", "H", "H", "H", "H", "H", "H", "H", "H", "H", "H", "H", "H", "H"],
 "positions": [[-1.82, 0.108, 1.253], [-1.519, 0.556, -0.098], [-0.306, 0.373, -0.759], [1.212, -0.475, -0.07], [1.83, 0.426, 1.48], [2.486, -0.362, -1.379], [0.886, -2.258, 0.384], [-2.664, 1.241, -0.831], [-2.358, 1.823, -2.075], [-2.7, -0.506, 1.239], [-2.092, 0.964, 1.885], [-1.042, -0.455, 1.714], [-0.238, 0.745, -1.75], [2.046, 1.51, 1.252], [2.735, -0.049, 1.86], [1.124, 0.429, 2.278], [3.415, -0.835, -1.019], [2.752, 0.666, -1.622], [2.176, -0.927, -2.283], [0.131, -2.37, 1.209], [1.776, -2.73, 0.698], [0.475, -2.79, -0.479], [-3.48, 0.561, -0.977], [-3.07, 2.054, -0.096], [-1.668, 2.487, -1.941]],
 "forces": [[-0.697, 0.534, 0.819], [2.196, 0.161, -3.125], [-1.788, -0.22, 2.31], [-0.601, 0.564, 0.912], [0.555, 0.855, -1.029], [0.828, -0.769, -0.525], [-1.829, 0.39, 0.116], [0.101, 1.906, 1.861], [0.188, -0.006, 0.052], [-0.589, -0.496, 0.02], [0.213, -0.136, 0.0], [0.592, -0.236, 0.3], [-0.105, 0.299, -0.866], [-0.056, -1.071, 0.162], [0.121, 0.098, -0.056], [-0.673, -0.08, 0.572], [-0.213, 0.074, -0.135], [-0.186, 0.005, -0.188], [0.192, 0.527, 0.389], [0.691, 0.204, -0.703], [1.07, -0.645, 0.339], [0.128, -0.034, 0.081], [-0.385, -0.453, -0.235], [0.497, -1.174, -1.107], [-0.254, -0.294, 0.033]]}

## ClC1=NOCC1

Energy above the relaxed shape: 3.031 eV

{"atoms": ["Cl", "C", "N", "O", "C", "C", "H", "H", "H", "H"],
 "positions": [[-1.89, 1.773, -1.549], [-0.88, 0.592, -0.349], [-1.42, 0.254, 0.716], [-0.421, -0.559, 1.38], [0.623, -0.563, 0.761], [0.357, 0.165, -0.696], [1.261, 0.201, 1.315], [1.075, -1.521, 0.702], [1.078, 0.7, -0.968], [0.19, -0.749, -1.45]],
 "forces": [[1.552, -2.034, 2.023], [-4.865, 4.651, -2.16], [-0.821, -0.459, 1.831], [-11.555, -0.764, 4.976], [9.839, 3.808, -5.05], [-1.692, -10.184, 0.848], [0.8, -0.933, -0.892], [0.691, -0.844, -0.234], [5.511, 4.728, -2.329], [0.54, 2.031, 0.989]]}

## CSCC(=O)OC(=O)Cc1ccncc1

Energy above the relaxed shape: 0.579 eV

{"atoms": ["C", "S", "C", "C", "O", "O", "C", "O", "C", "C", "C", "C", "N", "C", "C", "H", "H", "H", "H", "H", "H", "H", "H", "H", "H", "H"],
 "positions": [[-1.394, -0.786, 1.73], [-1.961, -0.989, 0.024], [-2.874, 0.525, -0.193], [-1.964, 1.739, -0.004], [-2.301, 2.665, 0.647], [-0.698, 1.707, -0.568], [-0.493, 1.079, -1.736], [-1.26, 0.865, -2.617], [0.998, 0.783, -1.869], [1.526, -0.088, -0.713], [1.933, 0.588, 0.459], [2.413, -0.269, 1.516], [2.434, -1.621, 1.419], [1.987, -2.138, 0.312], [1.546, -1.47, -0.834], [-0.718, 0.083, 1.742], [-0.806, -1.647, 1.946], [-2.198, -0.681, 2.375], [-3.688, 0.663, 0.52], [-3.248, 0.52, -1.173], [1.121, 0.245, -2.8], [1.525, 1.727, -1.925], [1.96, 1.641, 0.598], [2.733, 0.202, 2.42], [2.088, -3.229, 0.302], [1.219, -1.967, -1.663]],
 "forces": [[1.451, 0.89, -1.9], [-0.163, -0.717, 0.065], [1.043, 0.538, 1.407], [-0.91, -0.673, -0.581], [0.234, 0.877, 0.561], [-0.847, 0.407, 0.71], [2.319, -0.458, -0.708], [-1.214, 0.116, -0.002], [-0.148, -1.003, 0.455], [-0.501, 2.148, -0.76], [0.889, -3.541, 1.059], [-1.036, 0.672, -1.941], [0.306, 2.093, 1.478], [0.169, -2.113, -1.459], [0.947, 1.777, 3.267], [-0.283, -0.205, 0.302], [0.333, -0.697, 0.27], [-1.41, 0.189, 1.282], [0.118, -0.151, -0.076], [-0.524, -0.038, -1.397], [0.021, 0.074, -0.215], [0.131, 0.153, 0.079], [-0.174, 0.643, -0.209], [0.311, -0.13, 0.546], [-0.335, 0.281, -0.232], [-0.727, -1.131, -2.001]]}

## N#CCC=C=Cc1ccc(N)cc1

Energy above the relaxed shape: 5.340 eV

{"atoms": ["N", "C", "C", "C", "C", "C", "C", "C", "C", "C", "N", "C", "C", "H", "H", "H", "H", "H", "H", "H", "H", "H", "H"],
 "positions": [[1.021, -4.833, -0.964], [1.748, -4.116, -0.725], [2.743, -2.925, -0.358], [2.273, -2.209, 0.763], [1.863, -0.844, 0.736], [1.554, 0.329, 0.668], [0.315, 0.934, 0.251], [0.001, 2.365, 0.334], [-1.227, 2.938, -0.044], [-2.323, 2.004, -0.172], [-3.522, 2.461, -0.726], [-1.994, 0.601, -0.188], [-0.831, 0.026, 0.001], [2.717, -2.266, -1.227], [3.803, -3.327, -0.321], [2.151, -2.672, 1.707], [2.339, 1.161, 0.904], [0.847, 2.827, 0.591], [-1.443, 3.756, 0.018], [-4.4, 1.796, -0.545], [-3.755, 3.426, -0.258], [-2.932, -0.08, -0.36], [-0.615, -1.116, 0.06]],
 "forces": [[-12.228, -12.234, -4.027], [14.005, 14.145, 4.684], [0.292, -3.043, -3.529], [-2.309, 6.334, 2.199], [3.557, -11.866, 0.156], [0.351, 9.369, -0.069], [-4.482, 0.34, 0.071], [-1.428, -4.448, -1.665], [2.755, -18.36, 0.339], [2.884, -0.276, -1.511], [-3.316, 0.773, 2.301], [-6.307, 0.088, -0.758], [5.246, -0.751, 1.057], [0.043, -0.177, -0.102], [-1.327, 0.236, 0.305], [-0.056, -0.584, 0.753], [-0.954, -1.619, -0.277], [2.789, 2.824, 0.93], [-3.519, 16.431, 0.945], [2.694, 1.835, -0.395], [0.307, -2.415, -1.365], [1.758, 1.196, 0.271], [-0.755, 2.202, -0.315]]}

## CNC(=S)NCOC

Energy above the relaxed shape: 0.630 eV

{"atoms": ["C", "N", "C", "S", "N", "C", "O", "C", "H", "H", "H", "H", "H", "H", "H", "H", "H", "H"],
 "positions": [[0.262, 2.625, -0.873], [0.19, 1.201, -0.623], [1.255, 0.496, -0.202], [2.769, 1.14, 0.037], [1.003, -0.831, 0.03], [-0.153, -1.494, -0.63], [-1.348, -1.154, 0.116], [-1.402, -1.541, 1.479], [1.048, 2.835, -1.594], [0.487, 3.177, 0.039], [-0.696, 2.946, -1.272], [-0.719, 0.781, -0.495], [1.811, -1.354, 0.315], [-0.281, -1.288, -1.558], [0.047, -2.593, -0.384], [-0.612, -1.062, 2.058], [-2.371, -1.229, 1.856], [-1.31, -2.626, 1.571]],
 "forces": [[0.021, -0.017, 0.032], [-0.045, 0.045, -0.045], [0.203, 0.014, 0.066], [0.001, 0.04, 0.031], [-0.982, 0.094, -1.223], [1.573, -2.963, 9.941], [-0.073, 0.348, -1.384], [0.488, -0.128, -0.324], [-0.002, 0.0, -0.004], [-0.004, -0.005, -0.014], [-0.015, 0.008, -0.007], [0.019, 0.02, 0.05], [-0.017, -0.144, -0.151], [-0.895, 1.522, -5.899], [-0.281, 1.183, -1.017], [0.014, -0.006, 0.005], [-0.013, 0.02, -0.084], [0.011, -0.031, 0.026]]}

## N#C[C@H](N[C@H]1CO1)C(=O)O

Energy above the relaxed shape: 5.455 eV

{"atoms": ["N", "C", "C", "N", "C", "C", "O", "C", "O", "O", "H", "H", "H", "H", "H", "H"],
 "positions": [[-2.123, 1.421, 1.512], [-1.35, 1.04, 0.505], [-0.255, 0.847, -0.457], [0.519, -0.344, -0.169], [-0.469, -1.401, 0.168], [0.115, -2.642, 0.873], [-0.855, -1.889, 1.31], [0.854, 1.967, -0.544], [1.962, 2.132, -0.009], [0.414, 2.903, -1.309], [-0.594, 0.81, -1.613], [1.182, -0.189, 0.673], [-0.985, -1.804, -1.01], [0.936, -2.651, 1.252], [-0.367, -3.803, 0.612], [1.014, 3.589, -1.214]],
 "forces": [[6.203, -3.309, -8.299], [-5.879, 4.252, 7.942], [1.995, 0.248, -2.495], [-0.868, -1.013, 2.828], [3.128, -3.466, -7.794], [-8.882, -5.517, -7.849], [-4.699, 3.436, 5.613], [1.633, 0.41, 2.356], [-2.493, -1.918, -0.476], [-3.021, -0.414, -1.785], [0.171, -0.085, 2.792], [-1.446, -0.024, -1.71], [0.835, 1.534, 3.92], [9.529, 0.237, 4.721], [1.879, 3.235, 0.288], [1.913, 2.395, -0.053]]}

## CO/C(C[SiH3])=N/CC=O

Energy above the relaxed shape: 0.246 eV

{"atoms": ["C", "O", "C", "C", "Si", "N", "C", "C", "O", "H", "H", "H", "H", "H", "H", "H", "H", "H", "H", "H"],
 "positions": [[2.265, -1.288, -0.998], [1.134, -0.484, -1.327], [0.129, -0.482, -0.426], [-0.964, 0.42, -0.894], [-0.326, 2.18, -1.16], [0.226, -1.18, 0.629], [-0.836, -1.225, 1.641], [-0.979, 0.12, 2.372], [-0.472, 1.17, 2.066], [2.955, -1.166, -1.826], [2.713, -0.95, -0.068], [1.973, -2.33, -0.888], [-1.794, 0.429, -0.193], [-1.332, 0.055, -1.855], [0.774, 2.487, -0.234], [-1.442, 3.122, -0.946], [0.143, 2.325, -2.551], [-0.701, -1.967, 2.304], [-1.836, -1.338, 1.136], [-1.618, 0.04, 3.271]],
 "forces": [[-0.015, -0.015, -0.02], [0.066, 0.007, -0.008], [-0.284, -0.12, 0.373], [-0.003, -0.013, -0.035], [0.01, 0.006, 0.0], [-0.114, -0.542, 0.645], [-0.699, 4.283, -4.073], [0.132, -0.599, 0.435], [-0.138, -0.341, -0.19], [-0.003, 0.008, -0.007], [0.006, 0.007, 0.02], [0.004, 0.013, 0.0], [-0.016, -0.003, 0.021], [-0.003, 0.006, 0.007], [-0.007, -0.002, -0.005], [-0.005, 0.004, 0.004], [0.0, 0.001, 0.005], [0.579, -2.653, 2.266], [0.564, -0.185, 0.553], [-0.072, 0.137, 0.009]]}

## CONC(=O)Nc1ccc([N+](=O)[O-])cc1

Energy above the relaxed shape: 5.393 eV

{"atoms": ["C", "O", "N", "C", "O", "N", "C", "C", "C", "C", "N", "O", "O", "C", "C", "H", "H", "H", "H", "H", "H", "H", "H", "H"],
 "positions": [[1.823, -1.334, 3.649], [2.125, -1.616, 2.322], [2.735, -0.541, 1.781], [2.07, 0.073, 0.649], [2.556, 0.698, -0.04], [0.781, -0.537, 0.523], [-0.052, 0.132, -0.399], [-1.452, -0.607, -0.566], [-2.376, -0.084, -1.412], [-2.088, 0.956, -2.27], [-3.13, 1.314, -3.132], [-4.114, 0.763, -3.128], [-2.811, 2.169, -3.961], [-0.841, 1.425, -2.182], [0.109, 1.052, -1.362], [2.712, -1.217, 4.204], [1.237, -0.519, 3.866], [1.277, -2.415, 4.125], [3.734, -0.66, 1.693], [0.399, -0.965, 1.23], [-1.576, -1.47, 0.31], [-3.483, -0.443, -1.284], [-0.717, 2.288, -3.002], [1.085, 1.705, -1.343]],
 "forces": [[-0.612, -5.556, 2.09], [-0.93, -1.205, -0.007], [0.339, 2.279, -0.745], [-8.258, -14.876, 13.735], [9.114, 12.776, -12.953], [2.778, 5.857, -5.929], [-5.117, -5.559, 0.241], [3.784, -0.021, 3.832], [-3.519, -2.216, 1.94], [-0.155, -2.521, 2.529], [6.537, 4.41, -2.304], [-7.381, -3.896, 0.512], [-0.032, 0.989, -0.504], [-1.988, 5.325, -6.376], [6.645, 2.459, 2.429], [1.165, 0.045, 0.68], [-1.804, 1.92, -0.229], [1.449, 3.292, -1.504], [-0.038, -0.035, -0.244], [-2.442, -2.834, 4.463], [-0.286, 2.272, -2.748], [2.331, 0.461, -0.651], [0.412, -1.825, 2.076], [-1.993, -1.541, -0.332]]}